**Effects of one substituent, calculated (gas phase, 298.15 K, machine-learned potential, ±0.6 kcal/mol)**

**Bond dissociation enthalpy**

substituent: molecule | product | bond dissociation enthalpy (kcal/mol)
cyano: CN(CC#N)C(=O)Cc1ccccc1 | CN([CH]C#N)C(=O)Cc1ccccc1 + [H] | 84.5
acetyl: CC(=O)CN(C)C(=O)Cc1ccccc1 | CC(=O)[CH]N(C)C(=O)Cc1ccccc1 + [H] | 85.3
phenyl: CN(Cc1ccccc1)C(=O)Cc1ccccc1 | CN([CH]c1ccccc1)C(=O)Cc1ccccc1 + [H] | 85.6
carboxy: CN(CC(=O)O)C(=O)Cc1ccccc1 | CN([CH]C(=O)O)C(=O)Cc1ccccc1 + [H] | 86.9
dimethylamino: CN(C)CN(C)C(=O)Cc1ccccc1 | CN(C)[CH]N(C)C(=O)Cc1ccccc1 + [H] | 90.1
carbamoyl: CN(CC(N)=O)C(=O)Cc1ccccc1 | CN([CH]C(N)=O)C(=O)Cc1ccccc1 + [H] | 90.2
methylthio: CSCN(C)C(=O)Cc1ccccc1 | CS[CH]N(C)C(=O)Cc1ccccc1 + [H] | 91.1
H: CN(C)C(=O)Cc1ccccc1 | [CH2]N(C)C(=O)Cc1ccccc1 + [H] | 92.4
acetamido: CC(=O)NCN(C)C(=O)Cc1ccccc1 | CC(=O)N[CH]N(C)C(=O)Cc1ccccc1 + [H] | 92.6
hydroxy: CN(CO)C(=O)Cc1ccccc1 | CN([CH]O)C(=O)Cc1ccccc1 + [H] | 92.7
amino: CN(CN)C(=O)Cc1ccccc1 | CN([CH]N)C(=O)Cc1ccccc1 + [H] | 93.2
methyl: CCN(C)C(=O)Cc1ccccc1 | C[CH]N(C)C(=O)Cc1ccccc1 + [H] | 93.7
isopropyl: CC(C)CN(C)C(=O)Cc1ccccc1 | CC(C)[CH]N(C)C(=O)Cc1ccccc1 + [H] | 93.8
aminomethyl: CN(CCN)C(=O)Cc1ccccc1 | CN([CH]CN)C(=O)Cc1ccccc1 + [H] | 93.9
nitro: CN(C[N+](=O)[O-])C(=O)Cc1ccccc1 | CN([CH][N+](=O)[O-])C(=O)Cc1ccccc1 + [H] | 94.0
methoxy: COCN(C)C(=O)Cc1ccccc1 | CO[CH]N(C)C(=O)Cc1ccccc1 + [H] | 94.1
trifluoromethyl: CN(CC(F)(F)F)C(=O)Cc1ccccc1 | CN([CH]C(F)(F)F)C(=O)Cc1ccccc1 + [H] | 95.0
chloro: CN(CCl)C(=O)Cc1ccccc1 | CN([CH]Cl)C(=O)Cc1ccccc1 + [H] | 96.1
bromo: CN(CBr)C(=O)Cc1ccccc1 | CN([CH]Br)C(=O)Cc1ccccc1 + [H] | 97.0
tert-butyl: CN(CC(C)(C)C)C(=O)Cc1ccccc1 | CN([CH]C(C)(C)C)C(=O)Cc1ccccc1 + [H] | 98.6

substituent: molecule | product | bond dissociation enthalpy (kcal/mol)
phenyl: N#CN1CCN(c2ccccc2)CC1 | N#CN1C[CH]N(c2ccccc2)CC1 + [H] | 91.8
H: N#CN1CCNCC1 | N#CN1C[CH]NCC1 + [H] | 93.0
carbamoyl: N#CN1CCN(C(N)=O)CC1 | N#CN1C[CH]N(C(N)=O)CC1 + [H] | 93.2
vinyl: C=CN1CCN(C#N)CC1 | C=CN1[CH]CN(C#N)CC1 + [H] | 93.2
aminomethyl: N#CN1CCN(CN)CC1 | N#CN1C[CH]N(CN)CC1 + [H] | 93.2
dimethylamino: CN(C)N1CCN(C#N)CC1 | CN(C)N1[CH]CN(C#N)CC1 + [H] | 93.3
methyl: CN1CCN(C#N)CC1 | CN1[CH]CN(C#N)CC1 + [H] | 93.4
benzyl: N#CN1CCN(Cc2ccccc2)CC1 | N#CN1C[CH]N(Cc2ccccc2)CC1 + [H] | 93.4
acetyl: CC(=O)N1CCN(C#N)CC1 | CC(=O)N1[CH]CN(C#N)CC1 + [H] | 93.5
hydroxymethyl: N#CN1CCN(CO)CC1 | N#CN1C[CH]N(CO)CC1 + [H] | 93.6
methylthio: CSN1CCN(C#N)CC1 | CSN1[CH]CN(C#N)CC1 + [H] | 93.8
formyl: N#CN1CCN(C=O)CC1 | N#CN1C[CH]N(C=O)CC1 + [H] | 94.7
ethynyl: C#CN1CCN(C#N)CC1 | C#CN1[CH]CN(C#N)CC1 + [H] | 94.8
carboxy: N#CN1CCN(C(=O)O)CC1 | N#CN1C[CH]N(C(=O)O)CC1 + [H] | 95.0
nitro: N#CN1CCN([N+](=O)[O-])CC1 | N#CN1C[CH]N([N+](=O)[O-])CC1 + [H] | 95.0
cyano: N#CN1CCN(C#N)CC1 | N#CN1[CH]CN(C#N)CC1 + [H] | 96.1
trifluoromethyl: N#CN1CCN(C(F)(F)F)CC1 | N#CN1C[CH]N(C(F)(F)F)CC1 + [H] | 96.6
hydroxy: N#CN1CCN(O)CC1 | N#CN1C[CH]N(O)CC1 + [H] | 96.7
acetoxy: CC(=O)ON1CCN(C#N)CC1 | CC(=O)ON1[CH]CN(C#N)CC1 + [H] | 97.6
fluoro: N#CN1CCN(F)CC1 | N#CN1C[CH]N(F)CC1 + [H] | 97.6

**Hydrogenation of the C=O bond with [H][H]**

substituent: molecule | product | reaction enthalpy (kcal/mol)
nitro: COOCC(=O)C[N+](=O)[O-] | COOCC(O)C[N+](=O)[O-] | -19.5
hydroxy: COOCC(=O)CO | COOCC(O)CO | -17.1
acetamido: COOCC(=O)CNC(C)=O | COOCC(O)CNC(C)=O | -16.5
H: COOCC(C)=O | COOCC(C)O | -16.4
ethyl: CCCC(=O)COOC | CCCC(O)COOC | -15.8
aminomethyl: COOCC(=O)CCN | COOCC(O)CCN | -15.2